## Geometry and vibrations of N#CC=C=Cc1ccc(N)cc1, C10H8N2 (calculated, gas phase, Å, at the energy minimum)

20
N#CC=C=Cc1ccc(N)cc1 C10H8N2
H -0.38 -0.02 2.73
C -1.78 -0.97 1.40
C -0.64 -0.21 1.70
C -0.16 0.05 -0.66
H -2.16 -1.53 3.32
H 0.36 0.29 -2.77
H 2.75 3.12 -1.48
H -3.18 -2.21 2.19
H 1.04 0.85 0.93
C 0.67 0.55 -1.76
C 1.74 1.29 -1.63
C -2.10 -1.20 0.07
C 0.16 0.28 0.68
H -1.56 -0.90 -1.98
N -2.61 -1.42 2.43
H -2.99 -1.78 -0.18
C 4.12 1.46 -1.34
C -1.30 -0.70 -0.95
N 5.18 1.02 -1.22
C 2.82 2.04 -1.49

Vibrational wavenumbers, cm⁻¹: 34, 48, 106, 120, 201, 278, 299, 329, 346, 388, 398, 414, 474, 529, 564, 601, 634, 658, 722, 768, 792, 828, 843, 858, 892, 945, 956, 974, 1032, 1090, 1112, 1147, 1198, 1220, 1291, 1315, 1335, 1359, 1428, 1483, 1561, 1631, 1656, 1674, 2004, 2278, 3146, 3166, 3172, 3173, 3187, 3190, 3573, 3677
Zero-point energy: 95.9 kcal/mol
Entropy at 298.15 K (vibrations below 60 cm^-1 counted as 60): 432.0 J/(mol K)
Rotational constants (GHz): 2.699, 0.387, 0.354